**Enthalpies of isomers, calculated (gas phase, 298.15 K, machine-learned potential, ±0.013 eV)**

C12H18F3NO5

isomer: ΔH relative to the lowest isomer listed (eV)
COC(=O)[C@@]1(CCO)C[C@H](N)[C@H](OC(F)(F)F)[C@@H](C=O)C1: 0.000
COC(=O)[C@]1(CCO)C[C@@H](C=O)[C@@H](OC(F)(F)F)[C@@H](N)C1: 0.028
COC(=O)[C@@]1(CCO)C[C@@H](C=O)[C@H](OC(F)(F)F)[C@@H](N)C1: 0.088
COC(=O)[C@@]1(CCO)C[C@@H](C=O)[C@@H](OC(F)(F)F)[C@@H](N)C1: 0.107

C12H20N4O2S2

CSC[C@@H](C)n1nnc(C(=O)O[C@@]2(C)CCCCS2)n1: 0.000
CSC[C@@H](C)n1nnc(C(=O)O[C@]2(C)CCCCS2)n1: 0.122